## Computed reaction enthalpies from bond strengths (gas phase, 298.15 K, bond dissociation enthalpies in kJ/mol, from a machine-learned potential, ±2 kJ/mol)

C=CCCC(=O)OC(C=C)CC#N + Cl -> C=CCCl + C=CC(CC#N)OC(C)=O: ΔH 30.1 kJ/mol
  broken: C-C in C=CCCC(=O)OC(C=C)CC#N 302.1, Cl-H in Cl 431.1
  formed: C-Cl in C=CCCl 290.4, C-H in C=CC(CC#N)OC(C)=O 412.7